## Conformers, calculated (isolated molecules, atoms numbered as in the SMILES, hydrogens last, from a machine-learned potential, ±0.004 eV)

### O=C1C[C@H](S)CN1O

conformer: shape | relative energy (eV)
1: C3-C4-S5-H12 -59°; C6-N7-O8-H15 -150°; hydrogen bond O8-H···O1 2.07 Å | 0.000
2: C3-C4-S5-H12 -59°; C6-N7-O8-H15 150°; hydrogen bond O8-H···O1 2.07 Å | 0.011
3: C3-C4-S5-H12 175°; C6-N7-O8-H15 -150°; hydrogen bond O8-H···O1 2.08 Å | 0.011
4: C3-C4-S5-H12 -179°; C6-N7-O8-H15 155°; hydrogen bond O8-H···O1 2.08 Å | 0.044

### N[C@H]1CC[C@H]2C[C@](F)(Cl)CC[C@H](C(F)(F)F)[C@@]2(CNCCO)C1

1: H24-N1-C2-C3 58°; C11-C12-C13-F14 -178°; C12-C17-C18-N19 -64°; C17-C18-N19-C20 -163°; C18-N19-C20-C21 172°; N1 on C2 equatorial; C6 on C5 axial; C12 on C17 equatorial; C18 on C17 axial; hydrogen bond O22-H···N19 2.27 Å | 0.000
2: H24-N1-C2-C3 178°; C11-C12-C13-F14 -177°; C12-C17-C18-N19 -63°; C17-C18-N19-C20 -116°; C18-N19-C20-C21 -170°; N1 on C2 equatorial; C6 on C5 axial; C12 on C17 equatorial; C18 on C17 axial | 0.076
3: H24-N1-C2-C3 180°; C11-C12-C13-F14 62°; C12-C17-C18-N19 84°; C17-C18-N19-C20 178°; C18-N19-C20-C21 87°; N1 on C2 equatorial; C6 on C5 axial; C12 on C17 equatorial; C18 on C17 axial | 0.100
4: H24-N1-C2-C3 55°; C11-C12-C13-F14 60°; C12-C17-C18-N19 82°; C17-C18-N19-C20 -167°; C18-N19-C20-C21 -171°; N1 on C2 equatorial; C6 on C5 axial; C12 on C17 equatorial; C18 on C17 axial | 0.171
5: H24-N1-C2-C3 -179°; C11-C12-C13-F14 178°; C12-C17-C18-N19 82°; C17-C18-N19-C20 -167°; C18-N19-C20-C21 177°; N1 on C2 equatorial; C6 on C5 axial; C12 on C17 equatorial; C18 on C17 axial | 0.212

### CC(=O)OC/C=C/N

1: C1-C2-O4-C5 -175°; C2-O4-C5-C6 83°; O4-C5-C6-C7 -106°; C6-C7-N8-H16 -19° | 0.000
2: C1-C2-O4-C5 -178°; C2-O4-C5-C6 76°; O4-C5-C6-C7 106°; C6-C7-N8-H16 -18° | 0.015
3: C1-C2-O4-C5 179°; C2-O4-C5-C6 180°; O4-C5-C6-C7 -117°; C6-C7-N8-H16 -19° | 0.033
4: C1-C2-O4-C5 -179°; C2-O4-C5-C6 180°; O4-C5-C6-C7 112°; C6-C7-N8-H16 -150° | 0.035
5: C1-C2-O4-C5 180°; C2-O4-C5-C6 179°; O4-C5-C6-C7 3°; C6-C7-N8-H16 18° | 0.098

### CC(=O)OC/C=C\N

1: C1-C2-O4-C5 -178°; C2-O4-C5-C6 86°; O4-C5-C6-C7 -103°; C6-C7-N8-H16 31°; hydrogen bond N8-H···O3 2.02 Å | 0.000
2: C1-C2-O4-C5 176°; C2-O4-C5-C6 -78°; O4-C5-C6-C7 -64°; C6-C7-N8-H16 163° | 0.136
3: C1-C2-O4-C5 179°; C2-O4-C5-C6 173°; O4-C5-C6-C7 60°; C6-C7-N8-H16 -29° | 0.162
4: C1-C2-O4-C5 179°; C2-O4-C5-C6 -179°; O4-C5-C6-C7 -121°; C6-C7-N8-H16 154° | 0.187

### O=C(O)CC[C@H](F)Cl

1: O1-C2-O3-H9 0°; O1-C2-C4-C5 -1°; C2-C4-C5-C6 65°; C4-C5-C6-F7 179° | 0.000
2: O1-C2-O3-H9 0°; O1-C2-C4-C5 1°; C2-C4-C5-C6 -69°; C4-C5-C6-F7 -59° | 0.004
3: O1-C2-O3-H9 0°; O1-C2-C4-C5 -3°; C2-C4-C5-C6 -178°; C4-C5-C6-F7 58° | 0.026
4: O1-C2-O3-H9 0°; O1-C2-C4-C5 5°; C2-C4-C5-C6 -179°; C4-C5-C6-F7 -60° | 0.050
5: O1-C2-O3-H9 0°; O1-C2-C4-C5 -30°; C2-C4-C5-C6 -82°; C4-C5-C6-F7 52° | 0.072

### O=C(OC1CCCCCC1)c1ccnnc1

1: O1-C2-O3-C4 -1°; C2-O3-C4-C5 -80°; O1-C2-C11-C12 -3° | 0.000
2: O1-C2-O3-C4 -2°; C2-O3-C4-C5 -75°; O1-C2-C11-C12 -4° | 0.014
3: O1-C2-O3-C4 0°; C2-O3-C4-C5 -82°; O1-C2-C11-C12 -177° | 0.015
4: O1-C2-O3-C4 1°; C2-O3-C4-C5 -159°; O1-C2-C11-C12 -176° | 0.019
5: O1-C2-O3-C4 -2°; C2-O3-C4-C5 -74°; O1-C2-C11-C12 176° | 0.028